## Computed conformers of c1ccc(OC[C@@]23CCC[C@H](OCc4cn[nH]n4)[C@@H]2SCN3)cc1 (isolated molecules, atoms numbered as in the SMILES, hydrogens last, from a machine-learned potential, ±0.1 kcal/mol)

conformer  shape                                                                                                                                 ΔE (kcal/mol)
1          C3-C4-O5-C6 -1°; C4-O5-C6-C7 -179°; O5-C6-C7-C8 -61°; C10-C11-O12-C13 108°; C11-O12-C13-C14 -65°; hydrogen bond N22-H···O12 2.24 Å    0.00
2          C3-C4-O5-C6 -171°; C4-O5-C6-C7 -107°; O5-C6-C7-C8 -54°; C10-C11-O12-C13 88°; C11-O12-C13-C14 -172°; hydrogen bond N22-H···O12 2.21 Å  0.71
3          C3-C4-O5-C6 -176°; C4-O5-C6-C7 178°; O5-C6-C7-C8 -166°; C10-C11-O12-C13 95°; C11-O12-C13-C14 170°                                     1.08
4          C3-C4-O5-C6 47°; C4-O5-C6-C7 99°; O5-C6-C7-C8 62°; C10-C11-O12-C13 80°; C11-O12-C13-C14 68°                                           1.19
5          C3-C4-O5-C6 -3°; C4-O5-C6-C7 -178°; O5-C6-C7-C8 -61°; C10-C11-O12-C13 79°; C11-O12-C13-C14 -93°; hydrogen bond N22-H···O12 2.22 Å     1.52